# Calculated bonds broken and formed (isolated molecules, 298.15 K, bond dissociation enthalpies in kJ/mol, machine-learned potential, ±2 kJ/mol)

O=C(Cc1ccc(Cl)cc1)CC1CO1 + water (O) -> Oc1ccc(Cl)cc1 + (2-oxopropyl)oxirane (CC(=O)CC1CO1): ΔH 38.9 kJ/mol
  broken: C-C in O=C(Cc1ccc(Cl)cc1)CC1CO1 409.9, O-H in water (O) 496.4
  formed: C-O in Oc1ccc(Cl)cc1 466.6, C-H in (2-oxopropyl)oxirane (CC(=O)CC1CO1) 400.8

O=C(Cc1ccccc1)CC(F)(F)F + hydrogen bromide (Br) -> O=C(CBr)CC(F)(F)F + benzene (c1ccccc1): ΔH 41.2 kJ/mol
  broken: C-C in O=C(Cc1ccccc1)CC(F)(F)F 405.2, Br-H in hydrogen bromide (Br) 364.7
  formed: C-Br in O=C(CBr)CC(F)(F)F 257.7, C-H in benzene (c1ccccc1) 471.0

O=C(O)CC(=O)CBr + water (O) -> O=C(O)CC(=O)CO + hydrogen bromide (Br): ΔH 22.0 kJ/mol
  broken: C-Br in O=C(O)CC(=O)CBr 264.2, O-H in water (O) 496.4
  formed: C-O in O=C(O)CC(=O)CO 373.9, Br-H in hydrogen bromide (Br) 364.7

O=C(O)CC(=O)CS + ammonia (N) -> NC(=O)CS + acetic acid (CC(=O)O): ΔH -50.6 kJ/mol
  broken: C-C in O=C(O)CC(=O)CS 330.5, N-H in ammonia (N) 448.6
  formed: C-N in NC(=O)CS 417.1, C-H in acetic acid (CC(=O)O) 412.6